Calculated enthalpies of isomers of C6H9NO (isolated molecules, 298.15 K, ±0.18 kcal/mol):

isomer: ΔH relative to the lowest isomer listed (kcal/mol)
C=C[C@H]1N[C@H]1[C@H]1CO1: 0.8
C=C[C@H]1N[C@@H]1[C@H]1CO1: 0.7
C=C[C@H]1N[C@@H]1[C@@H]1CO1: 0.0
C=C[C@H]1N[C@H]1[C@@H]1CO1: 1.7